**Computed conformers (isolated molecules, atoms numbered as in the SMILES, hydrogens last, ±0.1 kcal/mol)**

**CCOc1cnncc1C(C)(C)CC(=O)O**

| conformer | shape | ΔE (kcal/mol) |
| --- | --- | --- |
| 1 | C1-C2-O3-C4 165°; C2-O3-C4-C5 20°; C8-C9-C10-C11 -4°; C9-C10-C13-C14 38°; C10-C13-C14-O15 -112° | 0.00 |
| 2 | C1-C2-O3-C4 180°; C2-O3-C4-C5 1°; C8-C9-C10-C11 -119°; C9-C10-C13-C14 178°; C10-C13-C14-O15 -2° | 1.24 |
| 3 | C1-C2-O3-C4 180°; C2-O3-C4-C5 -1°; C8-C9-C10-C11 -120°; C9-C10-C13-C14 169°; C10-C13-C14-O15 76° | 1.37 |
| 4 | C1-C2-O3-C4 -77°; C2-O3-C4-C5 -5°; C8-C9-C10-C11 117°; C9-C10-C13-C14 57°; C10-C13-C14-O15 1° | 1.55 |

**CC[C@H]1CC[C@H](OC(F)(F)F)CC1**

| conformer | shape | ΔE (kcal/mol) |
| --- | --- | --- |
| 1 | C1-C2-C3-C4 63°; C5-C6-O7-C8 136°; C6-O7-C8-F9 59°; C2 on C3 equatorial; O7 on C6 equatorial | 0.00 |
| 2 | C1-C2-C3-C4 175°; C5-C6-O7-C8 66°; C6-O7-C8-F9 162°; C2 on C3 equatorial; O7 on C6 equatorial | 0.78 |
| 3 | C1-C2-C3-C4 174°; C5-C6-O7-C8 173°; C6-O7-C8-F9 79°; C2 on C3 equatorial; O7 on C6 equatorial | 0.78 |
| 4 | C1-C2-C3-C4 -62°; C5-C6-O7-C8 136°; C6-O7-C8-F9 59°; C2 on C3 equatorial; O7 on C6 equatorial | 0.90 |
| 5 | C1-C2-C3-C4 174°; C5-C6-O7-C8 -86°; C6-O7-C8-F9 46°; C2 on C3 equatorial; O7 on C6 equatorial | 2.85 |

**COc1nc(C=O)c(S(=O)(=O)[C@@H]2CC[C@@H]3S[C@@H]32)s1**

| conformer | shape | ΔE (kcal/mol) |
| --- | --- | --- |
| 1 | C1-O2-C3-N4 0°; N4-C5-C6-O7 -6°; C5-C8-S9-O10 31°; C8-S9-C12-C13 64° | 0.00 |
| 2 | C1-O2-C3-N4 0°; N4-C5-C6-O7 163°; C5-C8-S9-O10 -177°; C8-S9-C12-C13 153° | 0.45 |
| 3 | C1-O2-C3-N4 -1°; N4-C5-C6-O7 -164°; C5-C8-S9-O10 45°; C8-S9-C12-C13 -67° | 0.90 |
| 4 | C1-O2-C3-N4 0°; N4-C5-C6-O7 160°; C5-C8-S9-O10 -30°; C8-S9-C12-C13 76° | 1.23 |
| 5 | C1-O2-C3-N4 1°; N4-C5-C6-O7 4°; C5-C8-S9-O10 -162°; C8-S9-C12-C13 170° | 1.71 |

**COc1nc(C=O)c(S(=O)(=O)[C@@H]2CC[C@H]3S[C@@H]23)s1**

| conformer | shape | ΔE (kcal/mol) |
| --- | --- | --- |
| 1 | C1-O2-C3-N4 1°; N4-C5-C6-O7 165°; C5-C8-S9-O10 -176°; C8-S9-C12-C13 177° | 0.00 |
| 2 | C1-O2-C3-N4 -1°; N4-C5-C6-O7 -165°; C5-C8-S9-O10 175°; C8-S9-C12-C13 -63° | 0.15 |
| 3 | C1-O2-C3-N4 -1°; N4-C5-C6-O7 -5°; C5-C8-S9-O10 155°; C8-S9-C12-C13 54° | 1.30 |
| 4 | C1-O2-C3-N4 1°; N4-C5-C6-O7 3°; C5-C8-S9-O10 -166°; C8-S9-C12-C13 179° | 1.32 |
| 5 | C1-O2-C3-N4 0°; N4-C5-C6-O7 156°; C5-C8-S9-O10 -22°; C8-S9-C12-C13 -64° | 2.21 |

**CC(=O)N[C@@H]1CCC[C@@H](NC(C)=O)O1**

| conformer | shape | ΔE (kcal/mol) |
| --- | --- | --- |
| 1 | C1-C2-N4-C5 -167°; C2-N4-C5-C6 -160°; C8-C9-N10-C11 -75°; C9-N10-C11-C12 -166°; N4 on C5 equatorial; N10 on C9 axial | 0.00 |
| 2 | C1-C2-N4-C5 -168°; C2-N4-C5-C6 -74°; C8-C9-N10-C11 -160°; C9-N10-C11-C12 -169°; N4 on C5 axial; N10 on C9 equatorial | 0.06 |
| 3 | C1-C2-N4-C5 9°; C2-N4-C5-C6 -166°; C8-C9-N10-C11 -81°; C9-N10-C11-C12 -177°; N4 on C5 axial; N10 on C9 equatorial | 1.94 |
| 4 | C1-C2-N4-C5 -172°; C2-N4-C5-C6 -167°; C8-C9-N10-C11 -72°; C9-N10-C11-C12 -174° | 1.99 |
| 5 | C1-C2-N4-C5 -171°; C2-N4-C5-C6 -73°; C8-C9-N10-C11 -167°; C9-N10-C11-C12 16°; N4 on C5 axial; N10 on C9 equatorial | 2.99 |

**CC(=O)N[C@H]1CCC[C@@H](NC(C)=O)O1**

| conformer | shape | ΔE (kcal/mol) |
| --- | --- | --- |
| 1 | C1-C2-N4-C5 176°; C2-N4-C5-C6 79°; C8-C9-N10-C11 -149°; C9-N10-C11-C12 -172°; N4 on C5 equatorial; N10 on C9 equatorial | 0.00 |
| 2 | C1-C2-N4-C5 177°; C2-N4-C5-C6 85°; C8-C9-N10-C11 -168°; C9-N10-C11-C12 17°; N4 on C5 equatorial; N10 on C9 equatorial | 0.36 |
| 3 | C1-C2-N4-C5 177°; C2-N4-C5-C6 86°; C8-C9-N10-C11 -85°; C9-N10-C11-C12 -177°; N4 on C5 equatorial; N10 on C9 equatorial | 0.89 |
| 4 | C1-C2-N4-C5 177°; C2-N4-C5-C6 89°; C8-C9-N10-C11 -91°; C9-N10-C11-C12 -176°; N4 on C5 equatorial; N10 on C9 equatorial | 1.14 |
| 5 | C1-C2-N4-C5 174°; C2-N4-C5-C6 150°; C8-C9-N10-C11 39°; C9-N10-C11-C12 176°; N4 on C5 axial; N10 on C9 axial; hydrogen bond N4-H···O13 2.01 Å | 1.39 |